## Calculated conformers (gas phase, atoms numbered as in the SMILES, hydrogens last, machine-learned potential, ±0.4 kJ/mol)

### COCS(=O)(=O)NCN(C)C

conformer: shape, energy above the lowest (kJ/mol)
1: C1-O2-C3-S4 89°; O2-C3-S4-O5 169°; C3-S4-N7-C8 -75°; S4-N7-C8-N9 -140°; N7-C8-N9-C10 -167°, 0.0
2: C1-O2-C3-S4 88°; O2-C3-S4-O5 -58°; C3-S4-N7-C8 65°; S4-N7-C8-N9 151°; N7-C8-N9-C10 167°, 0.4
3: C1-O2-C3-S4 -169°; O2-C3-S4-O5 -59°; C3-S4-N7-C8 70°; S4-N7-C8-N9 -74°; N7-C8-N9-C10 -69°, 1.0
4: C1-O2-C3-S4 -88°; O2-C3-S4-O5 -173°; C3-S4-N7-C8 -80°; S4-N7-C8-N9 129°; N7-C8-N9-C10 -70°, 1.8
5: C1-O2-C3-S4 88°; O2-C3-S4-O5 171°; C3-S4-N7-C8 -99°; S4-N7-C8-N9 156°; N7-C8-N9-C10 -72°, 2.9

### CC(=O)OC1CCN(C=O)CC1

1: C1-C2-O4-C5 -179°; C2-O4-C5-C6 -81°; C7-N8-C9-O10 -176°, 0.0
2: C1-C2-O4-C5 180°; C2-O4-C5-C6 159°; C7-N8-C9-O10 2°, 0.2
3: C1-C2-O4-C5 -180°; C2-O4-C5-C6 74°; C7-N8-C9-O10 176°, 20.8
4: C1-C2-O4-C5 -180°; C2-O4-C5-C6 161°; C7-N8-C9-O10 3°, 20.9

### CC(=O)c1cccc(S(=O)(=O)NCS(C)(=O)=O)c1

1: C1-C2-C4-C5 178°; C7-C8-S9-O10 -22°; C8-S9-N12-C13 -101°; S9-N12-C13-S14 -105°; N12-C13-S14-C15 69°, 0.0
2: C1-C2-C4-C5 -178°; C7-C8-S9-O10 161°; C8-S9-N12-C13 -109°; S9-N12-C13-S14 -101°; N12-C13-S14-C15 68°, 0.3
3: C1-C2-C4-C5 178°; C7-C8-S9-O10 -146°; C8-S9-N12-C13 -95°; S9-N12-C13-S14 -105°; N12-C13-S14-C15 73°, 0.3
4: C1-C2-C4-C5 1°; C7-C8-S9-O10 -159°; C8-S9-N12-C13 96°; S9-N12-C13-S14 106°; N12-C13-S14-C15 -71°, 1.4
5: C1-C2-C4-C5 4°; C7-C8-S9-O10 -20°; C8-S9-N12-C13 73°; S9-N12-C13-S14 135°; N12-C13-S14-C15 -65°, 1.8